## Calculated geometry of COC(=O)[C@H]1CC[C@](/C=N\O)(CCCC2CCC2)[C@@H](C(N)=O)[C@@H]1Cl, C17H27ClN2O4 (gas phase, Å, at the energy minimum)

Rotational constants (GHz): 0.378, 0.112, 0.103

51
C17H27ClN2O4
H 1.10 -0.70 3.18
H -3.03 3.24 -0.23
H -3.98 3.02 3.41
C -0.87 0.08 0.62
H -4.95 4.48 1.65
C 1.46 -0.87 0.62
C -4.62 3.48 1.36
H -4.24 0.88 0.34
H -2.12 -3.42 0.69
C -3.04 2.04 1.69
C -4.27 2.50 2.50
H -2.53 4.13 1.21
H -5.00 1.73 2.75
H -2.11 1.94 2.26
C -3.30 0.77 0.89
N -1.09 -2.74 -0.69
H -2.04 1.22 -0.80
H -0.43 1.00 1.02
N 0.92 -1.64 2.88
C 2.69 -1.22 -0.20
C 0.20 -0.57 -0.27
C 1.21 -2.01 1.60
H -1.08 -0.56 1.48
H 6.29 -2.04 -2.64
H 1.67 0.05 1.17
H 2.56 -2.19 -0.68
O 4.24 -1.75 -2.47
H 5.21 -3.17 -3.52
H 3.27 0.78 -0.69
C 3.04 -0.15 -1.22
H 0.12 -1.97 -2.00
C 0.61 0.46 -1.34
C 1.85 0.08 -2.15
C -2.19 0.40 -0.09
O -1.64 -2.59 0.59
O 5.15 0.29 -2.28
H 0.87 -2.37 3.56
C -3.17 3.33 0.84
H -0.23 0.62 -2.02
H 0.80 1.41 -0.84
H 2.09 0.88 -2.85
H -5.35 3.06 0.67
H -3.44 -0.06 1.59
C -0.27 -1.81 -1.00
O 1.25 -3.18 1.25
H 5.47 -1.51 -4.12
C 5.38 -2.14 -3.24
H -2.50 -0.47 -0.66
Cl 4.09 -1.42 0.92
H 1.68 -0.82 -2.74
C 4.27 -0.48 -2.02